Vibrations, calculated (gas phase, harmonic):

C#CN(C(=O)O)c1cc(C)nc([P@](C)[C@H](OC)[C@@H](O)C#N)n1, C13H15N4O4P:

Frequencies (harmonic, cm-1): 21, 26, 36, 46, 59, 84, 89, 93, 110, 122, 133, 139, 152, 167, 176, 188, 200, 215, 221, 230, 250, 270, 280, 329, 354, 378, 379, 408, 421, 443, 452, 472, 511, 555, 563, 572, 576, 597, 631, 648, 682, 713, 724, 734, 763, 785, 824, 870, 876, 889, 908, 913, 931, 998, 1002, 1035, 1064, 1081, 1090, 1107, 1142, 1178, 1182, 1208, 1210, 1235, 1243, 1261, 1289, 1321, 1341, 1354, 1362, 1401, 1433, 1437, 1450, 1466, 1474, 1479, 1483, 1491, 1504, 1508, 1514, 1596, 1629, 1862, 2217, 2284, 2982, 3012, 3044, 3053, 3077, 3086, 3128, 3131, 3136, 3150, 3150, 3154, 3235, 3469, 3757
Zero-point energy: 172.6 kcal/mol
Entropy at 298.15 K (vibrations below 60 cm^-1 counted as 60): 677.3 J/(mol K)
Rotational constants (GHz): 0.370, 0.229, 0.180

C#CN(C(=O)O)c1cc(C)nc([P@](C)[C@@H](OC)[C@@H](O)C#N)n1, C13H15N4O4P:

Frequencies (harmonic, cm-1): 24, 28, 35, 57, 71, 82, 88, 94, 113, 117, 133, 141, 160, 181, 199, 204, 208, 220, 231, 247, 260, 269, 282, 329, 366, 377, 394, 417, 427, 444, 454, 470, 510, 558, 563, 574, 578, 589, 647, 682, 713, 715, 724, 739, 763, 784, 827, 845, 868, 902, 911, 918, 933, 1002, 1006, 1035, 1064, 1072, 1083, 1086, 1165, 1178, 1186, 1209, 1220, 1241, 1256, 1261, 1292, 1329, 1334, 1359, 1365, 1400, 1433, 1437, 1454, 1469, 1482, 1483, 1486, 1494, 1498, 1511, 1563, 1599, 1630, 1870, 2218, 2287, 2960, 3018, 3038, 3053, 3088, 3098, 3112, 3126, 3126, 3134, 3150, 3151, 3240, 3471, 3781
Zero-point energy: 173.1 kcal/mol
Entropy at 298.15 K (vibrations below 60 cm^-1 counted as 60): 671.3 J/(mol K)
Rotational constants (GHz): 0.438, 0.188, 0.163

C#CN(C(=O)c1ccccc1)[C@H]1CC[C@H](NC)CO1, C15H18N2O2:

Frequencies (harmonic, cm-1): 26, 31, 47, 69, 82, 90, 108, 142, 162, 187, 212, 230, 239, 255, 301, 344, 384, 390, 410, 423, 446, 460, 475, 493, 511, 544, 573, 620, 626, 671, 680, 706, 727, 744, 790, 807, 836, 862, 864, 929, 944, 951, 992, 993, 1001, 1010, 1018, 1039, 1051, 1079, 1103, 1117, 1128, 1135, 1153, 1162, 1175, 1190, 1200, 1210, 1243, 1261, 1266, 1310, 1323, 1331, 1334, 1345, 1355, 1360, 1385, 1401, 1416, 1430, 1461, 1482, 1488, 1494, 1498, 1504, 1508, 1531, 1531, 1631, 1652, 1749, 2202, 2966, 2994, 3010, 3033, 3050, 3056, 3078, 3099, 3107, 3120, 3123, 3184, 3194, 3202, 3209, 3213, 3471, 3515
Zero-point energy: 193.4 kcal/mol
Entropy at 298.15 K (vibrations below 60 cm^-1 counted as 60): 568.5 J/(mol K)
Rotational constants (GHz): 1.165, 0.164, 0.155

C#CN(C(=O)c1ccncc1)C1CC1, C11H10N2O:

Frequencies (harmonic, cm-1): 42, 48, 67, 101, 118, 148, 184, 227, 292, 370, 378, 387, 409, 461, 505, 532, 596, 621, 673, 676, 699, 729, 766, 776, 832, 849, 864, 891, 949, 985, 1003, 1004, 1008, 1063, 1079, 1090, 1103, 1107, 1127, 1196, 1202, 1236, 1242, 1254, 1300, 1352, 1363, 1396, 1440, 1470, 1514, 1529, 1606, 1645, 1748, 2201, 3155, 3160, 3178, 3179, 3181, 3212, 3214, 3244, 3257, 3469
Zero-point energy: 116.8 kcal/mol
Entropy at 298.15 K (vibrations below 60 cm^-1 counted as 60): 467.2 J/(mol K)
Rotational constants (GHz): 1.520, 0.445, 0.383

C#CN(C(=O)c1ncc2c(n1)[C@](C)(NN)CO2)[C@@]12CCC[C@@H]1C2, C16H19N5O2:

Frequencies (harmonic, cm-1): 14, 32, 42, 52, 73, 84, 96, 104, 140, 148, 182, 188, 227, 248, 256, 264, 287, 296, 320, 340, 343, 350, 360, 417, 432, 447, 469, 482, 523, 529, 545, 547, 554, 621, 625, 648, 669, 675, 717, 746, 793, 813, 822, 828, 833, 868, 889, 898, 911, 927, 934, 944, 958, 966, 979, 988, 994, 1007, 1021, 1035, 1073, 1079, 1123, 1125, 1137, 1144, 1185, 1193, 1197, 1215, 1225, 1253, 1265, 1269, 1280, 1289, 1306, 1314, 1324, 1337, 1350, 1354, 1360, 1396, 1408, 1417, 1443, 1476, 1488, 1492, 1497, 1500, 1503, 1508, 1516, 1524, 1629, 1631, 1673, 1766, 2203, 3036, 3041, 3047, 3058, 3092, 3094, 3107, 3116, 3117, 3127, 3138, 3156, 3191, 3196, 3233, 3460, 3472, 3472, 3591
Zero-point energy: 214.0 kcal/mol
Entropy at 298.15 K (vibrations below 60 cm^-1 counted as 60): 623.8 J/(mol K)
Rotational constants (GHz): 0.442, 0.191, 0.171